Effects of one substituent, computed (isolated molecules, 298.15 K, ±0.5 kcal/mol):

Bond dissociation enthalpy:

substituent: molecule; product; bond dissociation enthalpy (kcal/mol)
dimethylamino: CC(=O)c1cnc(N(C)C)cn1; CC(=O)c1cnc(N(C)C)[c]n1 + [H]; 103.9
phenyl: CC(=O)c1cnc(-c2ccccc2)cn1; CC(=O)c1cnc(-c2ccccc2)[c]n1 + [H]; 105.6
amino: CC(=O)c1cnc(N)cn1; CC(=O)c1cnc(N)[c]n1 + [H]; 105.8
cyclopropyl: CC(=O)c1cnc(C2CC2)cn1; CC(=O)c1cnc(C2CC2)[c]n1 + [H]; 107.3
ethyl: CCc1cnc(C(C)=O)cn1; CCc1[c]nc(C(C)=O)cn1 + [H]; 107.3
H: CC(=O)c1cnccn1; CC(=O)c1cnc[c]n1 + [H]; 107.9
hydroxy: CC(=O)c1cnc(O)cn1; CC(=O)c1cnc(O)[c]n1 + [H]; 108.3
trifluoromethyl: CC(=O)c1cnc(C(F)(F)F)cn1; CC(=O)c1cnc(C(F)(F)F)[c]n1 + [H]; 108.4
chloro: CC(=O)c1cnc(Cl)cn1; CC(=O)c1cnc(Cl)[c]n1 + [H]; 109.0
bromo: CC(=O)c1cnc(Br)cn1; CC(=O)c1cnc(Br)[c]n1 + [H]; 109.0
cyano: CC(=O)c1cnc(C#N)cn1; CC(=O)c1cnc(C#N)[c]n1 + [H]; 109.1
methoxycarbonyl: COC(=O)c1cnc(C(C)=O)cn1; COC(=O)c1[c]nc(C(C)=O)cn1 + [H]; 109.5

Deprotonation enthalpy:

substituent: molecule; product; deprotonation enthalpy (kcal/mol)
methylsulfonyl: COCNCS(C)(=O)=O; COC[N-]CS(C)(=O)=O; 361.8
fluoro: COCNCF; COC[N-]CF; 369.6
trifluoromethyl: COCNCC(F)(F)F; COC[N-]CC(F)(F)F; 369.7
formyl: COCNCC=O; COC[N-]CC=O; 373.7
acetyl: COCNCC(C)=O; COC[N-]CC(C)=O; 374.1
phenyl: COCNCc1ccccc1; COC[N-]Cc1ccccc1; 375.2
ethynyl: C#CCNCOC; C#CC[N-]COC; 376.2
amino: COCNCN; COC[N-]CN; 376.8
dimethylamino: COCNCN(C)C; COC[N-]CN(C)C; 378.5
vinyl: C=CCNCOC; C=CC[N-]COC; 379.4
aminomethyl: COCNCCN; COC[N-]CCN; 379.4
isopropyl: COCNCC(C)C; COC[N-]CC(C)C; 379.5